Computed conformers (isolated molecules, atoms numbered as in the SMILES, hydrogens last, ±0.1 kcal/mol)

CS(=O)(=O)c1nnsc1CC/N=C/[C@H]1CNc2c[nH]cc21

conformer	shape	relative energy (kcal/mol)
1	C1-S2-C5-N6 -34°; S8-C9-C10-C11 -106°; C9-C10-C11-N12 58°; C10-C11-N12-C13 -118°; N12-C13-C14-C15 127°	0.00
2	C1-S2-C5-N6 39°; S8-C9-C10-C11 105°; C9-C10-C11-N12 -55°; C10-C11-N12-C13 116°; N12-C13-C14-C15 117°	0.43
3	C1-S2-C5-N6 2°; S8-C9-C10-C11 -93°; C9-C10-C11-N12 55°; C10-C11-N12-C13 -121°; N12-C13-C14-C15 126°	0.54
4	C1-S2-C5-N6 34°; S8-C9-C10-C11 -69°; C9-C10-C11-N12 -41°; C10-C11-N12-C13 -105°; N12-C13-C14-C15 -140°	0.80
5	C1-S2-C5-N6 -48°; S8-C9-C10-C11 -94°; C9-C10-C11-N12 62°; C10-C11-N12-C13 126°; N12-C13-C14-C15 125°	2.67

CS(=O)(=O)c1nnsc1CC/N=C\[C@H]1CNc2c[nH]cc21

conformer	shape	relative energy (kcal/mol)
1	C1-S2-C5-N6 -44°; S8-C9-C10-C11 99°; C9-C10-C11-N12 -56°; C10-C11-N12-C13 110°; N12-C13-C14-C15 113°	0.00
2	C1-S2-C5-N6 -70°; S8-C9-C10-C11 -74°; C9-C10-C11-N12 65°; C10-C11-N12-C13 -133°; N12-C13-C14-C15 -57°	0.43
3	C1-S2-C5-N6 -46°; S8-C9-C10-C11 -100°; C9-C10-C11-N12 62°; C10-C11-N12-C13 -114°; N12-C13-C14-C15 123°	1.12
4	C1-S2-C5-N6 41°; S8-C9-C10-C11 -97°; C9-C10-C11-N12 58°; C10-C11-N12-C13 -104°; N12-C13-C14-C15 132°	1.13
5	C1-S2-C5-N6 63°; S8-C9-C10-C11 -77°; C9-C10-C11-N12 76°; C10-C11-N12-C13 -132°; N12-C13-C14-C15 -30°	3.02

CS(=O)(=O)c1nnsn1

conformer	shape	relative energy (kcal/mol)
1	C1-S2-C5-N6 -1°	0.00
2	C1-S2-C5-N6 -179°	0.41

CS(=O)(=O)c1noc(/C=N/O)n1

conformer	shape	relative energy (kcal/mol)
1	C1-S2-C5-N6 1°; O7-C8-C9-N10 0°; C9-N10-O11-H17 -180°	0.00
2	C1-S2-C5-N6 129°; O7-C8-C9-N10 0°; C9-N10-O11-H17 -180°	0.76
3	C1-S2-C5-N6 -1°; O7-C8-C9-N10 -180°; C9-N10-O11-H17 180°	1.46
4	C1-S2-C5-N6 -132°; O7-C8-C9-N10 177°; C9-N10-O11-H17 -180°	1.73

CS(=O)(=O)c1noc(O[C@H]2NCCCO2)n1

conformer	shape	relative energy (kcal/mol)
1	C1-S2-C5-N6 1°; O7-C8-O9-C10 177°; C8-O9-C10-N11 66°; O9 on C10 axial	0.00
2	C1-S2-C5-N6 0°; O7-C8-O9-C10 172°; C8-O9-C10-N11 160°; O9 on C10 axial	2.32
3	C1-S2-C5-N6 -1°; O7-C8-O9-C10 171°; C8-O9-C10-N11 157°; O9 on C10 axial	2.33
4	C1-S2-C5-N6 0°; O7-C8-O9-C10 -19°; C8-O9-C10-N11 171°; O9 on C10 axial	4.20
5	C1-S2-C5-N6 4°; O7-C8-O9-C10 -163°; C8-O9-C10-N11 -63°; O9 on C10 equatorial; hydrogen bond N11-H···N16 2.18 Å	5.38

CS(=O)(=O)c1nonc1NO

conformer	shape	relative energy (kcal/mol)
1	C1-S2-C5-N6 31°; N8-C9-N10-O11 138°; C9-N10-O11-H16 102°; hydrogen bond O11-H···O4 2.17 Å	0.00
2	C1-S2-C5-N6 -92°; N8-C9-N10-O11 136°; C9-N10-O11-H16 101°; hydrogen bond O11-H···O4 2.12 Å	0.30
3	C1-S2-C5-N6 37°; N8-C9-N10-O11 -28°; C9-N10-O11-H16 111°; hydrogen bond N10-H···O4 2.22 Å	0.69
4	C1-S2-C5-N6 45°; N8-C9-N10-O11 -118°; C9-N10-O11-H16 -94°; hydrogen bond O11-H···O3 2.02 Å	1.10